**Calculated reaction enthalpies from bond strengths (isolated molecules, 298.15 K, bond dissociation enthalpies in kJ/mol, ±2 kJ/mol)**

COC(N)C(=O)NCS + hydrogen fluoride, F → COC(N)C(=O)NCF + hydrogen sulfide, S; broken C-S in COC(N)C(=O)NCS 286, F-H in hydrogen fluoride, F 570; formed C-F in COC(N)C(=O)NCF 454, S-H in hydrogen sulfide, S 380; ΔH 856 - 834 = 22 kJ/mol